Bond dissociation enthalpy by substituent, computed (gas phase, 298.15 K, from a machine-learned potential, ±0.02 eV)

substituent,molecule,product,bond dissociation enthalpy (eV)
nitro,CC(=O)OCC(=O)NC[N+](=O)[O-],CC(=O)OC[C]=O + [NH]C[N+](=O)[O-],4.198
bromo,CC(=O)OCC(=O)NCBr,CC(=O)OC[C]=O + [NH]CBr,4.237
methyl,CCNC(=O)COC(C)=O,CC[NH] + CC(=O)OC[C]=O,4.254
vinyl,C=CCNC(=O)COC(C)=O,C=CC[NH] + CC(=O)OC[C]=O,4.264
carboxy,CC(=O)OCC(=O)NCC(=O)O,CC(=O)OC[C]=O + [NH]CC(=O)O,4.267
4-fluorophenyl,CC(=O)OCC(=O)NCc1ccc(F)cc1,CC(=O)OC[C]=O + [NH]Cc1ccc(F)cc1,4.271
trifluoromethyl,CC(=O)OCC(=O)NCC(F)(F)F,CC(=O)OC[C]=O + [NH]CC(F)(F)F,4.274
phenyl,CC(=O)OCC(=O)NCc1ccccc1,CC(=O)OC[C]=O + [NH]Cc1ccccc1,4.285
aminomethyl,CC(=O)OCC(=O)NCCN,CC(=O)OC[C]=O + [NH]CCN,4.289
formyl,CC(=O)OCC(=O)NCC=O,CC(=O)OC[C]=O + [NH]CC=O,4.292
acetyl,CC(=O)CNC(=O)COC(C)=O,CC(=O)C[NH] + CC(=O)OC[C]=O,4.301
acetamido,CC(=O)NCNC(=O)COC(C)=O,CC(=O)NC[NH] + CC(=O)OC[C]=O,4.467

substituent,molecule,product,bond dissociation enthalpy (eV)
4-chlorophenyl,O=C(Cc1ccc(Cl)cc1)C(=O)C[N+](=O)[O-],O=[C]C(=O)C[N+](=O)[O-] + [CH2]c1ccc(Cl)cc1,3.086
acetyl,CC(=O)CC(=O)C(=O)C[N+](=O)[O-],[CH2]C(C)=O + O=[C]C(=O)C[N+](=O)[O-],3.363
trifluoromethoxy,O=C(COC(F)(F)F)C(=O)C[N+](=O)[O-],O=[C]C(=O)C[N+](=O)[O-] + [CH2]OC(F)(F)F,3.409
dimethylphosphino,CP(C)CC(=O)C(=O)C[N+](=O)[O-],[CH2]P(C)C + O=[C]C(=O)C[N+](=O)[O-],3.527
cyclobutyl,O=C(CC1CCC1)C(=O)C[N+](=O)[O-],O=[C]C(=O)C[N+](=O)[O-] + [CH2]C1CCC1,3.632
H,CC(=O)C(=O)C[N+](=O)[O-],[CH3] + O=[C]C(=O)C[N+](=O)[O-],3.674